Proton affinities of C#CCCN(C)C(=O)CS, calculated (isolated molecules, 298.15 K, machine-learned potential, ±0.5 kcal/mol)

ion formed: atom; proton affinity (kcal/mol)
C#CCCN(C)C(=[OH+])CS: O; 221.5
C#CCCN(C)C(=O)C[SH2+]: S; 198.0